Computed isomers (isolated molecules, 298.15 K, machine-learned potential, ±1 kJ/mol):

C10H14N4S:

| isomer | ΔH relative to the lowest isomer listed (kJ/mol) |
| --- | --- |
| C(=N/[C@H]1CC[C@H]2CCC[C@H]21)/c1nnns1 | 23 |
| C(=N\[C@H]1CC[C@H]2CCC[C@H]21)/c1nnns1 | 0 |
| C(=N/[C@H]1CC[C@@H]2CCC[C@H]21)/c1nnns1 | 55 |
| C(=N/[C@H]1CC[C@@H]2CCC[C@@H]21)/c1nnns1 | 18 |

C10H11NO3:

| isomer | ΔH relative to the lowest isomer listed (kJ/mol) |
| --- | --- |
| Nc1ccc(COC(=O)/C=C\O)cc1 | 0 |
| Nc1ccc(COC(=O)/C=C/O)cc1 | 29 |